Computed electron affinities of radicals (isolated molecules, 298.15 K, ±0.02 eV):

radical: anion; electron affinity (eV)
OC([S])c1ccc(Cl)cc1: OC([S-])c1ccc(Cl)cc1; 2.808